## Geometry and vibrations (calculated, gas phase, Å, at the energy minimum)

### CCc1cncc(CO)c1, C8H11NO

Vibrational wavenumbers, cm⁻¹: 32, 39, 113, 162, 209, 256, 297, 318, 352, 408, 466, 519, 575, 648, 720, 741, 792, 897, 934, 954, 967, 990, 1013, 1044, 1066, 1080, 1094, 1184, 1188, 1208, 1258, 1290, 1297, 1344, 1368, 1378, 1414, 1422, 1469, 1489, 1497, 1505, 1514, 1515, 1624, 1648, 3027, 3038, 3045, 3086, 3096, 3119, 3120, 3152, 3158, 3169, 3833
Zero-point energy: 111.7 kcal/mol
Entropy at 298.15 K (vibrations below 60 cm^-1 counted as 60): 410.7 J/(mol K)
Rotational constants (GHz): 2.002, 0.936, 0.689

21
CCc1cncc(CO)c1
H -1.932 2.066 1.229
C -1.237 1.870 0.411
H 0.460 2.818 1.365
C 0.312 -2.036 0.885
H -0.001 -2.576 -2.237
H -1.031 0.329 2.650
C -0.108 2.898 0.439
H -0.249 0.216 -1.558
O 1.712 -1.550 -2.378
H -1.802 1.970 -0.518
H 2.441 -1.266 -1.822
H 1.279 -3.220 -1.212
C -0.715 0.466 0.529
H 0.724 -3.024 1.060
C 0.290 -1.511 -0.402
H -0.500 3.912 0.363
C -0.231 -0.231 -0.571
N -0.153 -1.395 1.961
C -0.654 -0.175 1.767
H 0.581 2.736 -0.390
C 0.814 -2.298 -1.571

### Oc1ncc(C(F)(F)F)cn1, C5H3F3N2O

Vibrational wavenumbers, cm⁻¹: 11, 90, 172, 203, 320, 382, 415, 426, 476, 523, 570, 587, 626, 652, 665, 776, 828, 893, 985, 1006, 1041, 1123, 1163, 1186, 1220, 1253, 1361, 1371, 1391, 1447, 1517, 1628, 1661, 3194, 3196, 3796
Zero-point energy: 54.5 kcal/mol
Entropy at 298.15 K (vibrations below 60 cm^-1 counted as 60): 387.4 J/(mol K)
Rotational constants (GHz): 2.942, 0.657, 0.592

14
Oc1ncc(C(F)(F)F)cn1
F -0.752 0.781 2.758
C -0.412 -0.734 -1.779
H 0.175 -1.572 -3.325
N -1.464 -0.224 -1.145
F 0.670 2.143 1.892
F 1.326 0.217 2.589
O -0.663 -1.239 -2.986
C -1.214 0.275 0.060
N 0.848 -0.802 -1.347
H -2.056 0.691 0.596
C 0.325 0.850 1.969
H 2.087 -0.352 0.233
C 0.057 0.263 0.623
C 1.072 -0.298 -0.138

### O[C@H]1CC[C@@H]1[SiH3], C4H10OSi

Vibrational wavenumbers, cm⁻¹: 112, 122, 158, 240, 293, 378, 456, 533, 622, 642, 752, 804, 920, 934, 942, 957, 965, 972, 1000, 1057, 1085, 1153, 1172, 1214, 1245, 1255, 1266, 1312, 1340, 1436, 1487, 1508, 2239, 2242, 2253, 3033, 3050, 3064, 3075, 3121, 3135, 3830
Zero-point energy: 82.0 kcal/mol
Entropy at 298.15 K (vibrations below 60 cm^-1 counted as 60): 353.2 J/(mol K)
Rotational constants (GHz): 4.228, 2.074, 1.520

16
O[C@H]1CC[C@@H]1[SiH3]
C 1.044 0.552 -1.254
H 0.290 -1.506 -1.213
Si -1.379 -1.090 1.279
H -1.103 0.805 -1.026
H -2.267 -1.523 0.179
H -0.933 -2.287 2.022
H 1.015 0.637 -2.338
C 0.072 -0.183 0.537
H 0.755 0.176 1.313
H 1.930 1.063 -0.873
O -0.301 2.296 0.029
C -0.193 0.985 -0.453
C 0.902 -0.841 -0.604
H -2.139 -0.219 2.197
H 1.812 -1.360 -0.317
H 0.496 2.498 0.524

### O=c1cc(F)oc2ccccc12, C9H5FO2

Vibrational wavenumbers, cm⁻¹: 99, 150, 177, 271, 288, 357, 435, 437, 492, 531, 545, 619, 668, 670, 681, 760, 771, 788, 847, 882, 888, 984, 1005, 1011, 1048, 1102, 1142, 1169, 1236, 1243, 1269, 1330, 1351, 1429, 1502, 1513, 1627, 1663, 1707, 1731, 3194, 3205, 3214, 3220, 3247
Zero-point energy: 75.1 kcal/mol
Entropy at 298.15 K (vibrations below 60 cm^-1 counted as 60): 381.3 J/(mol K)
Rotational constants (GHz): 1.643, 0.856, 0.563

17
O=c1cc(F)oc2ccccc12
C 1.608 0.978 -0.242
O -2.537 -1.431 -0.031
C -0.636 0.020 -1.607
C 0.622 0.252 0.417
C -1.532 -0.995 0.504
C -0.502 -0.234 -0.238
H 2.209 1.782 -2.124
C -0.106 -0.646 2.414
O 0.825 0.040 1.764
C -1.234 -1.168 1.916
C 0.332 0.739 -2.282
C 1.454 1.218 -1.596
H -1.909 -1.706 2.560
H 0.225 0.933 -3.339
F 0.236 -0.755 3.678
H 2.463 1.337 0.311
H -1.515 -0.363 -2.105